Computed dissociation curves of NC(N)=[NH2+] and CSSC, H···S (gas phase, molecules kept rigid in the shapes that they have in contact, zero with the same shapes far apart, ±0.4 kJ/mol):

distance (Å): interaction energy (kJ/mol)
1.98: -50.7
2.18: -70.3
2.38: -75.0
2.58: -72.2
2.78: -66.2
3.08: -55.7
3.38: -46.1
3.88: -33.7
4.38: -25.6
5.38: -15.9
6.38: -10.3
8.38: -5.9